Proton affinities, calculated (isolated molecules, 298.15 K, ±0.5 kcal/mol):

**CSc1ccc(C)o1**

ion formed: atom, proton affinity (kcal/mol)
- C[SH+]c1ccc(C)o1: S, 197.6

**CSc1ccc(Cc2ccccc2)o1**

- C[SH+]c1ccc(Cc2ccccc2)o1: S, 200.5